Tautomeric equilibria, calculated (gas phase, 298.15 K, ±0.3 kcal/mol):

tautomer A	tautomer B	ΔH (A to B) (kcal/mol)	ΔG (A to B) (kcal/mol)	B at equilibrium (%)
S=c1[nH]cc(Br)s1	Sc1ncc(Br)s1	2.3	1.7	5
O=CC=C=[N+]([O-])O	O=CC=C[N+](=O)[O-]	-37.6	-37.2	>99
O=c1cc(C2CC2)o[nH]1	Oc1cc(C2CC2)on1	-3.6	-3.6	>99
C#CC1CCCC=C1O	C#CC1CCCCC1=O	-9.5	-9.6	>99
C#CC1=C(O)CCCC1	C#CC1CCCCC1=O	-1.4	-1.5	92
CN(C)CC=O	CN(C)C=CO	4.1	4.4	<1
CCC=C(O)OCCN	CCCC(=O)OCCN	-24.8	-25.9	>99
C#CCC#CO	C#CCC=C=O	-30.9	-29.8	>99
[SiH3]C=CS	[SiH3]CC=S	0.1	0.1	45
CSC1=C(O)NC1	CSC1CNC1=O	-27.7	-27.4	>99
CSC1CN=C1O	CSC1CNC1=O	-15.5	-15.8	>99
OC1=CCCC1	O=C1CCCC1 (cyclopentanone)	-11.8	-11.4	>99
S=c1ccc(Cl)c[nH]1	Sc1ccc(Cl)cn1	-3.4	-3.8	>99
OC=CC=CCBr	O=CCC=CCBr	-3.3	-3.7	>99